Reaction enthalpies from bond strengths, calculated (isolated molecules, 298.15 K, bond dissociation enthalpies in kJ/mol, ±2 kJ/mol):

CC(C)(C)c1cnc(C(=O)O)cn1 + [H][H] → O=CO + CC(C)(C)c1cnccn1
Broken: C-C in CC(C)(C)c1cnc(C(=O)O)cn1 425, H-H in [H][H] 435
Formed: C-H in O=CO 412, C-H in CC(C)(C)c1cnccn1 450
ΔH = 860 - 862 = -2 kJ/mol